Bonds broken and formed, computed (isolated molecules, 298.15 K, bond dissociation enthalpies in kJ/mol, from a machine-learned potential, ±2 kJ/mol)

CC(OC1CC1)OC(F)(F)F + N → CC(N)OC(F)(F)F + OC1CC1
Broken: C-O in CC(OC1CC1)OC(F)(F)F 332, N-H in N 449
Formed: C-N in CC(N)OC(F)(F)F 387, O-H in OC1CC1 388
ΔH = 781 - 775 = 6 kJ/mol

CC(OCN)c1ncc(C=O)o1 + C → CC + NCOCc1ncc(C=O)o1
Broken: C-C in CC(OCN)c1ncc(C=O)o1 306, C-H in C 438
Formed: C-C in CC 377, C-H in NCOCc1ncc(C=O)o1 337
ΔH = 744 - 714 = 30 kJ/mol

CC(Oc1ccccc1)Oc1n[nH]c([N+](=O)[O-])n1 + F → CC(F)Oc1ccccc1 + O=[N+]([O-])c1nc(O)n[nH]1
Broken: C-O in CC(Oc1ccccc1)Oc1n[nH]c([N+](=O)[O-])n1 315, F-H in F 570
Formed: C-F in CC(F)Oc1ccccc1 492, O-H in O=[N+]([O-])c1nc(O)n[nH]1 391
ΔH = 885 - 883 = 2 kJ/mol